# Tautomeric equilibria, computed (isolated molecules, 298.15 K, ±0.4 kcal/mol)

tautomer A: tautomer B, ΔH (A to B) (kcal/mol), ΔG (A to B) (kcal/mol), B at equilibrium (%)
C#CC=C(O)C=C: C#CCC(=O)C=C, 0.1, -0.5, 69
C#CC=C(O)C=CCF: C#CCC(=O)C=CCF, -0.4, -1.0, 85
C#CCC=CC(O)C=N: C#CCC=CC(=O)CN, -9.3, -10.4, >99
C#CC=CCC(O)C=N: C#CCC=CC(=O)CN, -5.1, -6.5, >99
C#CC=CC=C(O)CN: C#CCC=CC(=O)CN, -1.4, -2.6, 99
C#CC=CCC(O)=CN: C#CCC=CC(=O)CN, -6.7, -7.4, >99
C#CC=CC=C(O)CO: C#CCC=CC(=O)CO, -5.7, -5.8, >99
C#CC=CCC(O)=CO: C#CCC=CC(=O)CO, -7.9, -8.2, >99
C#CC=CCC(=O)CO: C#CCC=CC(=O)CO, 0.8, 0.6, 25
C#CCC=CC(O)=CO: C#CCC=CC(=O)CO, -7.9, -8.0, >99